## Bond strengths (calculated, isolated molecules, 298.15 K, machine-learned potential, ±0.4 kcal/mol)

### CCCCN=[N+]=[N-]

bond,radicals formed,bond dissociation enthalpy (kcal/mol)
C-C,[CH3] + [CH2]CCN=[N+]=[N-],89.9
C-C,[CH2]C + [CH2]CN=[N+]=[N-],89.8
C-C,[CH2]CC + [CH2]N=[N+]=[N-],81.4
C-N,[CH2]CCC + [N]=[N+]=[N-],72.5
C-H,[CH2]CCCN=[N+]=[N-] + [H],101.5
C-H,C[CH]CCN=[N+]=[N-] + [H],98.8
C-H,CC[CH]CN=[N+]=[N-] + [H],99.4
C-H,CCC[CH]N=[N+]=[N-] + [H],90.9

### CN(C)CCN=[N+]=[N-]

bond,radicals formed,bond dissociation enthalpy (kcal/mol)
C-N,[CH3] + C[N]CCN=[N+]=[N-],78.8
C-N,C[N]C + [CH2]CN=[N+]=[N-],80.6
C-C,[CH2]N(C)C + [CH2]N=[N+]=[N-],73.5
C-N,[CH2]CN(C)C + [N]=[N+]=[N-],72.5
C-H,[CH2]N(C)CCN=[N+]=[N-] + [H],93.5
C-H,CN(C)[CH]CN=[N+]=[N-] + [H],90.5
C-H,CN(C)C[CH]N=[N+]=[N-] + [H],89.9

### COCC(C)N=[N+]=[N-]

bond,radicals formed,bond dissociation enthalpy (kcal/mol)
C-O,[CH3] + CC(C[O])N=[N+]=[N-],84.7
C-O,C[O] + [CH2]C(C)N=[N+]=[N-],87.1
C-C,[CH2]OC + C[CH]N=[N+]=[N-],78.3
C-C,COC[CH]N=[N+]=[N-] + [CH3],83.5
C-N,C[CH]COC + [N]=[N+]=[N-],74.0
C-H,[CH2]OCC(C)N=[N+]=[N-] + [H],96.8
C-H,CO[CH]C(C)N=[N+]=[N-] + [H],94.8
C-H,COC[C](C)N=[N+]=[N-] + [H],91.2
C-H,[CH2]C(COC)N=[N+]=[N-] + [H],102.8

### CSC(C)N=[N+]=[N-]

bond,radicals formed,bond dissociation enthalpy (kcal/mol)
C-S,[CH3] + CC([S])N=[N+]=[N-],75.5
C-S,C[S] + C[CH]N=[N+]=[N-],64.7
C-C,CS[CH]N=[N+]=[N-] + [CH3],80.9
C-N,C[CH]SC + [N]=[N+]=[N-],67.1
C-H,[CH2]SC(C)N=[N+]=[N-] + [H],95.0
C-H,CS[C](C)N=[N+]=[N-] + [H],89.1
C-H,[CH2]C(N=[N+]=[N-])SC + [H],102.0